# Reaction thermochemistry (calculated, gas phase, 298.15 K, machine-learned potential, ±2 kJ/mol)

{"reaction": "CC(C)C(Cl)Cl + O ⇌ CC(C)C(O)Cl + Cl", "type": "exchange of chlorine for hydroxyl", "heat_of_reaction_kj_per_mol": -3}
{"reaction": "CC(C)C(Cl)Cl ⇌ CC(C)=CCl + Cl", "type": "loss of hydrogen chloride", "heat_of_reaction_kj_per_mol": 45}
{"reaction": "CC(C)C(Cl)Cl + ClCl ⇌ CC(C)(Cl)C(Cl)Cl + Cl", "type": "chlorination of a saturated carbon", "heat_of_reaction_kj_per_mol": -124}
{"reaction": "CC(C)C(Cl)Cl + C ⇌ CC(C)C + ClCCl", "type": "exchange of groups with methane", "heat_of_reaction_kj_per_mol": 31}
{"reaction": "CN(C)C(Cl)Cl + ClCl ⇌ CN(CCl)C(Cl)Cl + Cl", "type": "chlorination of a saturated carbon", "heat_of_reaction_kj_per_mol": -123}
{"reaction": "CN(C)C(Cl)Cl + O ⇌ CN(C)C(O)Cl + Cl", "type": "exchange of chlorine for hydroxyl", "heat_of_reaction_kj_per_mol": -16}
{"reaction": "CN(C)C(Cl)Cl + ClCl ⇌ CN(C)C(Cl)(Cl)Cl + Cl", "type": "chlorination of a saturated carbon", "heat_of_reaction_kj_per_mol": -90}
{"reaction": "COc1ccc(C(Cl)Cl)cc1 + O[N+](=O)[O-] ⇌ COc1ccc(C(Cl)Cl)c([N+](=O)[O-])c1 + O", "type": "nitration of the aromatic ring with nitric acid", "heat_of_reaction_kj_per_mol": -108}
{"reaction": "COc1ccc(C(Cl)Cl)cc1 + C ⇌ COc1ccc(C)cc1 + ClCCl", "type": "exchange of groups with methane", "heat_of_reaction_kj_per_mol": 22}
{"reaction": "COc1ccc(C(Cl)Cl)cc1 + O[N+](=O)[O-] ⇌ COc1ccc(C(Cl)Cl)cc1[N+](=O)[O-] + O", "type": "nitration of the aromatic ring with nitric acid", "heat_of_reaction_kj_per_mol": -99}
{"reaction": "COc1ccc(C(Cl)Cl)cc1 + ClCl ⇌ COc1ccc(C(Cl)Cl)c(Cl)c1 + Cl", "type": "chlorination of the aromatic ring", "heat_of_reaction_kj_per_mol": -119}